# Conformers (computed, isolated molecules, atoms numbered as in the SMILES, hydrogens last, from a machine-learned potential, ±0.1 kcal/mol)

## C=C/C=C\c1ccc(Cl)cc1

conformer	shape	relative energy (kcal/mol)
1	C1-C2-C3-C4 175°; C3-C4-C5-C6 142°	0.00
2	C1-C2-C3-C4 40°; C3-C4-C5-C6 -138°	4.04

## COc1ccc(C(=O)OC(C)(C)C)c(C#CF)c1

conformer	shape	relative energy (kcal/mol)
1	C1-O2-C3-C4 -180°; C5-C6-C7-O8 5°; C6-C7-O9-C10 -180°; C7-O9-C10-C11 -63°	0.00
2	C1-O2-C3-C4 0°; C5-C6-C7-O8 11°; C6-C7-O9-C10 -179°; C7-O9-C10-C11 -64°	0.20
3	C1-O2-C3-C4 0°; C5-C6-C7-O8 166°; C6-C7-O9-C10 178°; C7-O9-C10-C11 -62°	0.64

## O=C(Cc1ccc(Cl)cc1)OC(=O)C[C@H]1CO1

conformer	shape	relative energy (kcal/mol)
1	O1-C2-C3-C4 -134°; C2-C3-C4-C5 -120°; O1-C2-O11-C12 -141°; C2-O11-C12-O13 13°; O11-C12-C14-C15 60°	0.00
2	O1-C2-C3-C4 -130°; C2-C3-C4-C5 73°; O1-C2-O11-C12 -137°; C2-O11-C12-O13 20°; O11-C12-C14-C15 171°	0.03
3	O1-C2-C3-C4 99°; C2-C3-C4-C5 85°; O1-C2-O11-C12 -7°; C2-O11-C12-O13 129°; O11-C12-C14-C15 -43°	0.76
4	O1-C2-C3-C4 -137°; C2-C3-C4-C5 -116°; O1-C2-O11-C12 -140°; C2-O11-C12-O13 21°; O11-C12-C14-C15 -177°	1.00
5	O1-C2-C3-C4 -100°; C2-C3-C4-C5 -103°; O1-C2-O11-C12 11°; C2-O11-C12-O13 -123°; O11-C12-C14-C15 -145°	1.77